Heats of reaction, calculated (gas phase, 298.15 K, ±0.8 kcal/mol):

reaction                                                                                                type                                heat of reaction (kcal/mol)  ΔG (kcal/mol)
CC(C)(C)C1CCCC(C(F)(F)F)C1 + ClCl (chlorine) = CC(C)(CCl)C1CCCC(C(F)(F)F)C1 + Cl (hydrogen chloride)    chlorination of a saturated carbon  -29.1                        -28.3
CC(C)(C)C1CCCC(C(F)(F)F)C1 + C (methane) = CC (ethane) + CC(C)C1CCCC(C(F)(F)F)C1                        exchange of groups with methane     3.9                          2.4
CC(C)(C)C1CCCC(C(F)(F)F)C1 + C (methane) = CC(C)C (isobutane) + CC1CCCC(C(F)(F)F)C1                     exchange of groups with methane     1.8                          -0.4
CC(C)(C)C1CCCC(C(F)(F)F)C1 + ClCl (chlorine) = CC(C)(C)C1CCCC(Cl)(C(F)(F)F)C1 + Cl (hydrogen chloride)  chlorination of a saturated carbon  -28.1                        -27.0
CC(C)(C)C1CCCC(C(N)=O)C1 + ClCl (chlorine) = CC(C)(CCl)C1CCCC(C(N)=O)C1 + Cl (hydrogen chloride)        chlorination of a saturated carbon  -27.7                        -26.2
CC(C)(C)C1CCCC(C(N)=O)C1 + C (methane) = CC (ethane) + CC(C)C1CCCC(C(N)=O)C1                            exchange of groups with methane     4.0                          2.6
CC(C)(C)C1CCCC(C(N)=O)C1 + C (methane) = CC1CCCC(C(C)(C)C)C1 + NC=O (formamide)                         exchange of groups with methane     8.0                          6.4
CC(C)(C)C1CCCC(C(N)=O)C1 + O (water) = CC(C)(C)C1CCCC(C(=O)O)C1 + N (ammonia)                           hydrolysis of the C(=O)-N bond      0.5                          1.3
CC(C)(C)C1CCCC(C2CC2)C1 + ClCl (chlorine) = CC(C)(C)C1(Cl)CCCC(C2CC2)C1 + Cl (hydrogen chloride)        chlorination of a saturated carbon  -32.3                        -31.1
CC(C)(C)C1CCCC(C2CC2)C1 + C (methane) = CC (ethane) + CC(C)C1CCCC(C2CC2)C1                              exchange of groups with methane     3.9                          2.3
CC(C)(C)C1CCCC(C2CC2)C1 + C (methane) = CC(C)C (isobutane) + CC1CCCC(C2CC2)C1                           exchange of groups with methane     1.8                          -0.3
CC(C)(C)C1CCCC(C2CC2)C1 + ClCl (chlorine) = CC(C)(CCl)C1CCCC(C2CC2)C1 + Cl (hydrogen chloride)          chlorination of a saturated carbon  -27.6                        -26.6
CC(C)(C)C1CCCC(C=O)C1 + ClCl (chlorine) = CC(C)(C)C1CCCC(Cl)(C=O)C1 + Cl (hydrogen chloride)            chlorination of a saturated carbon  -31.8                        -31.0
CC(C)(C)C1CCCC(C=O)C1 + [H][H] (hydrogen) = CC(C)(C)C1CCCC(CO)C1                                        hydrogenation of the C=O bond       -16.7                        -8.0
CC(C)(C)C1CCCC(C=O)C1 + O (water) = CC(C)(C)C1CCCC(C(O)O)C1                                             hydration of the carbonyl group     -7.0                         4.5
CC(C)(C)C1CCCC(C=O)C1 + C (methane) = C=O (formaldehyde) + CC1CCCC(C(C)(C)C)C1                          exchange of groups with methane     10.3                         9.4
CC(C)(C)C1CCCC(CN)C1 + ClCl (chlorine) = CC(C)(C)C1CCCC(CN)C1Cl + Cl (hydrogen chloride)                chlorination of a saturated carbon  -31.4                        -30.0
CC(C)(C)C1CCCC(CN)C1 + C (methane) = CC1CCCC(C(C)(C)C)C1 + CN (methylamine)                             exchange of groups with methane     4.2                          2.3
CC(C)(C)C1CCCC(CN)C1 + ClCl (chlorine) = CC(C)(C)C1CCCC(C(N)Cl)C1 + Cl (hydrogen chloride)              chlorination of a saturated carbon  -36.5                        -35.5
CC(C)(C)C1CCCC(CN)C1 + C (methane) = CC(C)C (isobutane) + CC1CCCC(CN)C1                                 exchange of groups with methane     1.8                          -0.3
CC(C)(C)C1CCCC(CO)C1 + ClCl (chlorine) = CC(C)(C)C1CCC(Cl)C(CO)C1 + Cl (hydrogen chloride)              chlorination of a saturated carbon  -32.7                        -32.0
CC(C)(C)C1CCCC(CO)C1 + C (methane) = CC1CCCC(C(C)(C)C)C1 + CO (methanol)                                exchange of groups with methane     5.4                          3.6
CC(C)(C)C1CCCC(CO)C1 + ClCl (chlorine) = CC(C)(C)C1CC(Cl)CC(CO)C1 + Cl (hydrogen chloride)              chlorination of a saturated carbon  -32.5                        -32.0
CC(C)(C)C1CCCC(CO)C1 = C=C1CCCC(C(C)(C)C)C1 + O (water)                                                 loss of water                       6.6                          -4.4
CC(C)(C)C1CCCC(F)C1 + ClCl (chlorine) = CC(C)(C)C1CCCC(F)(Cl)C1 + Cl (hydrogen chloride)                chlorination of a saturated carbon  -33.5                        -32.6
CC(C)(C)C1CCCC(F)C1 + C (methane) = CC(C)C (isobutane) + CC1CCCC(F)C1                                   exchange of groups with methane     2.0                          -0.1
CC(C)(C)C1CCCC(F)C1 + ClCl (chlorine) = CC(C)(C)C1CCC(Cl)C(F)C1 + Cl (hydrogen chloride)                chlorination of a saturated carbon  -30.6                        -29.9
CC(C)(C)C1CCCC(F)C1 + C (methane) = CC (ethane) + CC(C)C1CCCC(F)C1                                      exchange of groups with methane     3.9                          2.4
CC(C)(C)C1CCCC(O)C1 + ClCl (chlorine) = CC(C)(C)C1(Cl)CCCC(O)C1 + Cl (hydrogen chloride)                chlorination of a saturated carbon  -31.7                        -30.6
CC(C)(C)C1CCCC(O)C1 = CC(C)(C)C1CCCC(=O)C1 + [H][H] (hydrogen)                                          loss of hydrogen from the alcohol   14.5                         5.5
CC(C)(C)C1CCCC(O)C1 + C (methane) = CC (ethane) + CC(C)C1CCCC(O)C1                                      exchange of groups with methane     4.0                          2.5
CC(C)(C)C1CCCC(O)C1 + ClCl (chlorine) = CC(C)(C)C1CC(O)CC(Cl)C1 + Cl (hydrogen chloride)                chlorination of a saturated carbon  -31.8                        -31.3